# Reaction enthalpies from bond strengths (calculated, gas phase, 298.15 K, bond dissociation enthalpies in kcal/mol, from a machine-learned potential, ±0.5 kcal/mol)

Oc1cccc(S)n1 + methane (C) → methanethiol (CS) + 2-hydroxypyridine (Oc1ccccn1)
Broken: S-C in Oc1cccc(S)n1 85.8, C-H in methane (C) 104.7
Formed: S-C in methanethiol (CS) 74.4, C-H in 2-hydroxypyridine (Oc1ccccn1) 108.5
ΔH = 190.5 - 182.9 = 7.6 kcal/mol